Bond dissociation enthalpies of CC(=O)NC1COCO1, computed (gas phase, 298.15 K, from a machine-learned potential, ±0.02 eV)

bond  radicals formed           bond dissociation enthalpy (eV)
C-C   [CH3] + O=[C]NC1COCO1     3.859
C-N   C[C]=O + [NH]C1COCO1      4.168
C-N   CC([NH])=O + [CH]1COCO1   4.153
C-H   [CH2]C(=O)NC1COCO1 + [H]  4.271
N-H   CC(=O)[N]C1COCO1 + [H]    4.696
C-H   CC(=O)N[C]1COCO1 + [H]    4.106
C-H   CC(=O)NC1[CH]OCO1 + [H]   4.168
C-H   CC(=O)NC1CO[CH]O1 + [H]   4.102